# Calculated reaction energies (isolated molecules, 298.15 K, from a machine-learned potential, ±0.04 eV)

| reaction | ΔH (eV) | ΔG (eV) |
| --- | --- | --- |
| COCC(CC=O)c1ccc(OC)cc1 + methanol, CO -> COCC(CC(O)OC)c1ccc(OC)cc1 | -0.451 | 0.101 |